# Bond strengths, calculated (isolated molecules, 298.15 K, ±0.5 kcal/mol)

## CS(=O)(=O)c1cccc(C(=O)NCF)c1

bond	radicals formed	bond dissociation enthalpy (kcal/mol)
C-S	methyl radical, [CH3] + O=C(NCF)c1cccc([S](=O)=O)c1	72.2
C-S	C[S](=O)=O + O=C(NCF)c1c[c]ccc1	83.1
C-C	CS(=O)(=O)c1c[c]ccc1 + O=[C]NCF	101.8
C-N	CS(=O)(=O)c1cccc([C]=O)c1 + [NH]CF	96.3
C-N	CS(=O)(=O)c1cccc(C([NH])=O)c1 + [CH2]F	100.0
C-F	[CH2]NC(=O)c1cccc(S(C)(=O)=O)c1 + fluorine atom, [F]	108.3
C-H	[CH2]S(=O)(=O)c1cccc(C(=O)NCF)c1 + hydrogen atom, [H]	104.5
C-H	CS(=O)(=O)c1[c]ccc(C(=O)NCF)c1 + hydrogen atom, [H]	114.7
C-H	CS(=O)(=O)c1c[c]cc(C(=O)NCF)c1 + hydrogen atom, [H]	113.5
C-H	CS(=O)(=O)c1cc[c]c(C(=O)NCF)c1 + hydrogen atom, [H]	112.2
N-H	CS(=O)(=O)c1cccc(C(=O)[N]CF)c1 + hydrogen atom, [H]	108.9
C-H	CS(=O)(=O)c1cccc(C(=O)N[CH]F)c1 + hydrogen atom, [H]	98.8
C-H	CS(=O)(=O)c1[c]c(C(=O)NCF)ccc1 + hydrogen atom, [H]	112.7

## N#Cc1cnc(F)nn1

bond	radicals formed	bond dissociation enthalpy (kcal/mol)
C-C	[C]#N + Fc1nc[c]nn1	125.5
C-F	N#Cc1cn[c]nn1 + fluorine atom, [F]	129.0
C-H	N#Cc1[c]nc(F)nn1 + hydrogen atom, [H]	108.2

## N#Cc1coc(Cl)n1

bond	radicals formed	bond dissociation enthalpy (kcal/mol)
C-C	[C]#N + Clc1n[c]co1	136.4
C-Cl	N#Cc1co[c]n1 + chlorine atom, [Cl]	99.7
C-H	N#Cc1[c]oc(Cl)n1 + hydrogen atom, [H]	123.1

## COC(=O)C(C=O)CSC

bond	radicals formed	bond dissociation enthalpy (kcal/mol)
C-O	methyl radical, [CH3] + CSCC(C=O)C([O])=O	90.3
C-O	methoxy radical, C[O] + CSCC([C]=O)C=O	101.4
C-C	CO[C]=O + CSC[CH]C=O	81.8
C-C	COC(=O)[CH]CSC + formyl radical, [CH]=O	73.5
C-C	COC(=O)[CH]C=O + [CH2]SC	72.1
C-S	[CH2]C(C=O)C(=O)OC + C[S]	73.8
C-S	COC(=O)C(C=O)C[S] + methyl radical, [CH3]	73.8
C-H	[CH2]OC(=O)C(C=O)CSC + hydrogen atom, [H]	100.2
C-H	COC(=O)[C](C=O)CSC + hydrogen atom, [H]	84.4
C-H	COC(=O)C([C]=O)CSC + hydrogen atom, [H]	91.2
C-H	COC(=O)C([CH]SC)C=O + hydrogen atom, [H]	92.5
C-H	[CH2]SCC(C=O)C(=O)OC + hydrogen atom, [H]	95.2